Bond lengths and angles (computed, isolated molecules, atoms numbered as in the SMILES, hydrogens last):

CS(=O)(=O)COC(=O)CS(C)(=O)=O

bond	length (Å)
C1-S2	1.759
S2=O3	1.435
S2=O4	1.431
S2-C5	1.795
C5-O6	1.415
O6-C7	1.355
C7=O8	1.197
C7-C9	1.502
C9-S10	1.796
S10-C11	1.759
S10=O12	1.431
S10=O13	1.433

angle	value (degrees)
C1-S2-O3	108.1
C1-S2-O4	110.0
C1-S2-C5	103.5
O3-S2-O4	120.6
O3-S2-C5	107.4
O4-S2-C5	105.9
S2-C5-O6	109.6
C5-O6-C7	116.0
O6-C7-O8	124.7
O6-C7-C9	110.6
O8-C7-C9	124.8
C7-C9-S10	112.8
C9-S10-C11	103.9
C9-S10-O12	105.8

COc1ccc(/C=C\C=N/C(C)C)cc1

bond	length (Å)
C1-O2	1.415
O2-C3	1.357
C3:C4	1.392
C4:C5	1.393
C5:C6	1.394
C6-C7	1.466
C7=C8	1.347
C8-C9	1.466
C9=N10	1.278
N10-C11	1.459
C11-C12	1.520
C11-C13	1.523
C6:C14	1.403
C14:C15	1.381
C15:C3	1.397

angle	value (degrees)
C1-O2-C3	117.0
O2-C3-C4	124.5
O2-C3-C15	115.8
C4-C3-C15	119.7
C3-C4-C5	119.6
C4-C5-C6	121.5
C5-C6-C7	123.0
C5-C6-C14	117.8
C7-C6-C14	119.2
C6-C7-C8	127.4
C7-C8-C9	124.5
C8-C9-N10	128.2
C9-N10-C11	119.7
N10-C11-C12	108.0

COc1ccc(/C=C\C=N\C(C)C)cc1

bond	length (Å)
C1-O2	1.414
O2-C3	1.358
C3:C4	1.397
C4:C5	1.381
C5:C6	1.403
C6-C7	1.469
C7=C8	1.346
C8-C9	1.456
C9=N10	1.276
N10-C11	1.455
C11-C12	1.521
C11-C13	1.521
C6:C14	1.393
C14:C15	1.394
C15:C3	1.391

angle	value (degrees)
C1-O2-C3	116.9
O2-C3-C4	115.8
O2-C3-C15	124.5
C4-C3-C15	119.7
C3-C4-C5	120.0
C4-C5-C6	121.4
C5-C6-C7	119.5
C5-C6-C14	117.7
C7-C6-C14	122.8
C6-C7-C8	127.4
C7-C8-C9	125.7
C8-C9-N10	120.7
C9-N10-C11	116.9
N10-C11-C12	108.6

O=[N+]([O-])CNS(=O)(=O)CBr

bond	length (Å)
O1=N2	1.218
N2-O3	1.216
N2-C4	1.528
C4-N5	1.409
N5-S6	1.635
S6=O7	1.419
S6=O8	1.426
S6-C9	1.778
C9-Br10	1.919

angle	value (degrees)
O1-N2-O3	126.4
O1-N2-C4	118.7
O3-N2-C4	114.9
N2-C4-N5	114.5
C4-N5-S6	123.0
N5-S6-O7	106.9
N5-S6-O8	106.0
N5-S6-C9	106.7
O7-S6-O8	122.7
O7-S6-C9	107.8
O8-S6-C9	105.9
S6-C9-Br10	112.0

COc1ccc(CC[C@@H](Br)C(F)F)cc1

bond	length (Å)
C1-O2	1.414
O2-C3	1.360
C3:C4	1.392
C4:C5	1.394
C5:C6	1.390
C6-C7	1.505
C7-C8	1.531
C8-C9	1.515
C9-Br10	1.949
C9-C11	1.513
C11-F12	1.353
C11-F13	1.362
C6:C14	1.398
C14:C15	1.385
C15:C3	1.395

angle	value (degrees)
C1-O2-C3	116.8
O2-C3-C4	124.5
O2-C3-C15	115.9
C4-C3-C15	119.7
C3-C4-C5	119.4
C4-C5-C6	121.8
C5-C6-C7	120.9
C5-C6-C14	117.8
C7-C6-C14	121.3
C6-C7-C8	112.6
C7-C8-C9	113.3
C8-C9-Br10	111.6
C8-C9-C11	113.2
Br10-C9-C11	107.5

C[C@@H]([C@@H]1C[C@@H]2COCS[C@@H]2CCS1)n1nc2cccnc2n1

bond	length (Å)
C1-C2	1.516
C2-C3	1.542
C3-C4	1.548
C4-C5	1.527
C5-C6	1.524
C6-O7	1.417
O7-C8	1.400
C8-S9	1.807
S9-C10	1.826
C10-C11	1.527
C11-C12	1.520
C12-S13	1.823
C2-N14	1.462
N14:N15	1.327
N15:C16	1.349
C16:C17	1.406
C17:C18	1.371
C18:C19	1.426
C19:N20	1.317
N20:C21	1.350
C21:N22	1.350
S13-C3	1.818
N22:N14	1.321
C10-C5	1.536
C21:C16	1.411

angle	value (degrees)
C1-C2-C3	113.6
C1-C2-N14	109.8
C3-C2-N14	112.2
C2-C3-C4	111.9
C2-C3-S13	115.6
C4-C3-S13	117.2
C3-C4-C5	114.6
C4-C5-C6	113.3
C4-C5-C10	111.4
C6-C5-C10	111.8
C5-C6-O7	114.5
C6-O7-C8	110.6
O7-C8-S9	112.9
C8-S9-C10	98.1